Conformers, computed (isolated molecules, atoms numbered as in the SMILES, hydrogens last, from a machine-learned potential, ±0.1 kcal/mol)

CC(=O)NC[C@@]12C[C@@H]([C@@H](C)c3cnns3)[C@@H]1CCS2

conformer: shape | ΔE (kcal/mol)
1: C1-C2-N4-C5 -169°; C2-N4-C5-C6 -95°; N4-C5-C6-C7 -50°; C7-C8-C9-C10 -72°; C8-C9-C11-C12 88° | 0.00
2: C1-C2-N4-C5 -175°; C2-N4-C5-C6 98°; N4-C5-C6-C7 -160°; C7-C8-C9-C10 51°; C8-C9-C11-C12 99° | 0.22
3: C1-C2-N4-C5 -176°; C2-N4-C5-C6 95°; N4-C5-C6-C7 -163°; C7-C8-C9-C10 -65°; C8-C9-C11-C12 101° | 1.53
4: C1-C2-N4-C5 -179°; C2-N4-C5-C6 -94°; N4-C5-C6-C7 71°; C7-C8-C9-C10 -61°; C8-C9-C11-C12 -74° | 1.56
5: C1-C2-N4-C5 -179°; C2-N4-C5-C6 -100°; N4-C5-C6-C7 65°; C7-C8-C9-C10 54°; C8-C9-C11-C12 100° | 1.68

CC(=O)NC[C@@]12C[C@@H]([C@H](C)c3cnns3)[C@H]1CCS2

1: C1-C2-N4-C5 -180°; C2-N4-C5-C6 108°; N4-C5-C6-C7 -166°; C7-C8-C9-C10 -70°; C8-C9-C11-C12 -112° | 0.00
2: C1-C2-N4-C5 180°; C2-N4-C5-C6 -105°; N4-C5-C6-C7 69°; C7-C8-C9-C10 -90°; C8-C9-C11-C12 -126° | 0.86
3: C1-C2-N4-C5 -178°; C2-N4-C5-C6 107°; N4-C5-C6-C7 -163°; C7-C8-C9-C10 -69°; C8-C9-C11-C12 64° | 1.33
4: C1-C2-N4-C5 -179°; C2-N4-C5-C6 106°; N4-C5-C6-C7 -164°; C7-C8-C9-C10 -66°; C8-C9-C11-C12 71° | 1.33
5: C1-C2-N4-C5 179°; C2-N4-C5-C6 -103°; N4-C5-C6-C7 69°; C7-C8-C9-C10 -80°; C8-C9-C11-C12 59° | 1.71

CC(=O)NC[C@@]12C[C@H]([C@@H](C)c3cnns3)[C@@H]1CCS2

1: C1-C2-N4-C5 -177°; C2-N4-C5-C6 99°; N4-C5-C6-C7 -161°; C7-C8-C9-C10 66°; C8-C9-C11-C12 -17° | 0.00
2: C1-C2-N4-C5 -178°; C2-N4-C5-C6 100°; N4-C5-C6-C7 -163°; C7-C8-C9-C10 70°; C8-C9-C11-C12 129° | 0.03
3: C1-C2-N4-C5 -174°; C2-N4-C5-C6 100°; N4-C5-C6-C7 -162°; C7-C8-C9-C10 66°; C8-C9-C11-C12 138° | 0.11
4: C1-C2-N4-C5 -179°; C2-N4-C5-C6 -100°; N4-C5-C6-C7 70°; C7-C8-C9-C10 66°; C8-C9-C11-C12 142° | 0.76
5: C1-C2-N4-C5 178°; C2-N4-C5-C6 -100°; N4-C5-C6-C7 69°; C7-C8-C9-C10 66°; C8-C9-C11-C12 -20° | 1.01

COC(F)(F)C#Cc1noc(S(=O)(=O)c2nnno2)n1

1: C1-O2-C3-F4 -58°; O10-C11-S12-O13 23°; C11-S12-C15-N16 4° | 0.00
2: C1-O2-C3-F4 -58°; O10-C11-S12-O13 161°; C11-S12-C15-N16 2° | 0.01
3: C1-O2-C3-F4 58°; O10-C11-S12-O13 157°; C11-S12-C15-N16 6° | 0.02
4: C1-O2-C3-F4 59°; O10-C11-S12-O13 74°; C11-S12-C15-N16 96° | 0.55
5: C1-O2-C3-F4 58°; O10-C11-S12-O13 62°; C11-S12-C15-N16 -95° | 0.55

COC(=O)c1ccnc(C(=O)N[C@@H]2CCC[C@H](NN)N2C(N)=O)c1

1: C1-O2-C3-O4 0°; O2-C3-C5-C6 179°; N8-C9-C10-O11 178°; C9-C10-N12-C13 172°; C10-N12-C13-C14 61°; hydrogen bond N19-H···O11 2.15 Å | 0.00
2: C1-O2-C3-O4 0°; O2-C3-C5-C6 -179°; N8-C9-C10-O11 178°; C9-C10-N12-C13 -178°; C10-N12-C13-C14 -91° | 1.04
3: C1-O2-C3-O4 0°; O2-C3-C5-C6 179°; N8-C9-C10-O11 -176°; C9-C10-N12-C13 -176°; C10-N12-C13-C14 -93° | 2.92
4: C1-O2-C3-O4 0°; O2-C3-C5-C6 178°; N8-C9-C10-O11 -180°; C9-C10-N12-C13 -172°; C10-N12-C13-C14 -70° | 4.27
5: C1-O2-C3-O4 0°; O2-C3-C5-C6 179°; N8-C9-C10-O11 -177°; C9-C10-N12-C13 -171°; C10-N12-C13-C14 -73°; hydrogen bond N12-H···O23 1.99 Å | 7.30

CP(C)/C=C/F

1: C1-P2-C4-C5 130° | 0.00
2: C1-P2-C4-C5 -50° | 3.64

14
CP(C)/C=C/F conformer 1, 0.00 kcal/mol
C -0.2746 1.7861 -0.2724
P 0.7948 0.3056 -0.0716
C 0.5767 0.0474 1.7344
C -0.3449 -0.9583 -0.6864
C 0.0745 -1.8186 -1.6047
F -0.7212 -2.7765 -2.1016
H 0.1966 2.6350 0.2225
H -0.3728 2.0216 -1.3306
H -1.2675 1.6354 0.1534
H 1.0567 0.8659 2.2704
H -0.4759 0.0093 2.0179
H 1.0593 -0.8822 2.0305
H -1.3664 -1.0298 -0.3253
H 1.0648 -1.8410 -2.0363

14
CP(C)/C=C/F conformer 2, 3.64 kcal/mol
C 0.9073 1.4865 -0.1007
P -0.8196 0.8562 -0.1504
C -0.6714 -0.2799 -1.5890
C -0.8008 -0.3337 1.2375
C 0.1195 -1.2731 1.4004
F 0.0944 -2.1254 2.4379
H 1.0568 2.1522 -0.9507
H 1.0561 2.0619 0.8113
H 1.6503 0.6899 -0.1433
H -0.5794 0.3172 -2.4961
H 0.1899 -0.9437 -1.5151
H -1.5757 -0.8804 -1.6686
H -1.5912 -0.2655 1.9745
H 0.9637 -1.4622 0.7524